## Calculated conformers (isolated molecules, atoms numbered as in the SMILES, hydrogens last, ±0.4 kJ/mol)

### OCc1ccc(-c2ccccc2)o1

| conformer | shape | energy above the lowest (kJ/mol) |
| --- | --- | --- |
| 1 | H14-O1-C2-C3 -56°; O1-C2-C3-C4 -110°; C5-C6-C7-C8 4° | 0.00 |
| 2 | H14-O1-C2-C3 -180°; O1-C2-C3-C4 0°; C5-C6-C7-C8 180° | 6.88 |

### N#CCCC(=N)C1CCC1

| conformer | shape | energy above the lowest (kJ/mol) |
| --- | --- | --- |
| 1 | C2-C3-C4-C5 -180°; C3-C4-C5-N6 -1°; C4-C5-C7-C8 168° | 0.00 |
| 2 | C2-C3-C4-C5 -180°; C3-C4-C5-N6 -1°; C4-C5-C7-C8 -128° | 5.97 |
| 3 | C2-C3-C4-C5 70°; C3-C4-C5-N6 23°; C4-C5-C7-C8 67° | 8.10 |
| 4 | C2-C3-C4-C5 178°; C3-C4-C5-N6 91°; C4-C5-C7-C8 -172° | 9.90 |

### C#C[C@](N)(C#N)CSC

| conformer | shape | energy above the lowest (kJ/mol) |
| --- | --- | --- |
| 1 | C2-C3-N4-H11 -60°; C2-C3-C7-S8 -177°; C3-C7-S8-C9 -93° | 0.00 |
| 2 | C2-C3-N4-H11 -54°; C2-C3-C7-S8 -67°; C3-C7-S8-C9 93° | 5.11 |
| 3 | C2-C3-N4-H11 -173°; C2-C3-C7-S8 -174°; C3-C7-S8-C9 98° | 5.33 |
| 4 | C2-C3-N4-H11 -60°; C2-C3-C7-S8 -69°; C3-C7-S8-C9 -100° | 6.94 |
| 5 | C2-C3-N4-H11 170°; C2-C3-C7-S8 -176°; C3-C7-S8-C9 -93° | 7.51 |